Calculated conformers (isolated molecules, atoms numbered as in the SMILES, hydrogens last, from a machine-learned potential, ±0.4 kJ/mol):

**CS(=O)(=O)/C=C\C(=O)OCc1ccc(N)cc1**

conformer: shape | ΔE (kJ/mol)
1: C1-S2-C5-C6 89°; C5-C6-C7-O8 127°; C6-C7-O9-C10 170°; C7-O9-C10-C11 -163°; O9-C10-C11-C12 87° | 0.00
2: C1-S2-C5-C6 89°; C5-C6-C7-O8 127°; C6-C7-O9-C10 170°; C7-O9-C10-C11 -157°; O9-C10-C11-C12 90° | 0.25
3: C1-S2-C5-C6 85°; C5-C6-C7-O8 -73°; C6-C7-O9-C10 -171°; C7-O9-C10-C11 153°; O9-C10-C11-C12 -64° | 4.69
4: C1-S2-C5-C6 -85°; C5-C6-C7-O8 70°; C6-C7-O9-C10 173°; C7-O9-C10-C11 -168°; O9-C10-C11-C12 -109° | 5.25

**CS(=O)(=O)/C=C/C(=O)OCc1ccccc1**

1: C1-S2-C5-C6 117°; C5-C6-C7-O8 2°; C6-C7-O9-C10 -179°; C7-O9-C10-C11 86°; O9-C10-C11-C12 82° | 0.00
2: C1-S2-C5-C6 116°; C5-C6-C7-O8 -1°; C6-C7-O9-C10 -178°; C7-O9-C10-C11 82°; O9-C10-C11-C12 78° | 0.09
3: C1-S2-C5-C6 -114°; C5-C6-C7-O8 -173°; C6-C7-O9-C10 -177°; C7-O9-C10-C11 87°; O9-C10-C11-C12 -94° | 2.41
4: C1-S2-C5-C6 115°; C5-C6-C7-O8 -1°; C6-C7-O9-C10 179°; C7-O9-C10-C11 176°; O9-C10-C11-C12 81° | 3.00
5: C1-S2-C5-C6 -116°; C5-C6-C7-O8 -1°; C6-C7-O9-C10 -179°; C7-O9-C10-C11 -179°; O9-C10-C11-C12 -53° | 3.40

**CS(=O)(=O)COC(=O)/C=C\C1CCC1**

1: C1-S2-C5-O6 -67°; S2-C5-O6-C7 97°; C5-O6-C7-O8 -1°; O6-C7-C9-C10 -178°; C9-C10-C11-C12 140° | 0.00
2: C1-S2-C5-O6 -64°; S2-C5-O6-C7 99°; C5-O6-C7-O8 -2°; O6-C7-C9-C10 175°; C9-C10-C11-C12 94° | 0.83
3: C1-S2-C5-O6 71°; S2-C5-O6-C7 -95°; C5-O6-C7-O8 1°; O6-C7-C9-C10 180°; C9-C10-C11-C12 86° | 1.02
4: C1-S2-C5-O6 -94°; S2-C5-O6-C7 83°; C5-O6-C7-O8 1°; O6-C7-C9-C10 -177°; C9-C10-C11-C12 -129° | 1.39
5: C1-S2-C5-O6 63°; S2-C5-O6-C7 101°; C5-O6-C7-O8 7°; O6-C7-C9-C10 -177°; C9-C10-C11-C12 -88° | 3.14

**CS(=O)(=O)COC(=O)/C=C/CC(=O)O**

1: C1-S2-C5-O6 -69°; S2-C5-O6-C7 97°; C5-O6-C7-O8 -1°; O6-C7-C9-C10 177°; C9-C10-C11-C12 130° | 0.00
2: C1-S2-C5-O6 68°; S2-C5-O6-C7 -98°; C5-O6-C7-O8 2°; O6-C7-C9-C10 -3°; C9-C10-C11-C12 -133° | 1.40
3: C1-S2-C5-O6 60°; S2-C5-O6-C7 99°; C5-O6-C7-O8 9°; O6-C7-C9-C10 0°; C9-C10-C11-C12 -135° | 3.44
4: C1-S2-C5-O6 71°; S2-C5-O6-C7 -96°; C5-O6-C7-O8 3°; O6-C7-C9-C10 -180°; C9-C10-C11-C12 4° | 4.42

**CS(=O)(=O)COC(=O)/C=C/[N+](=O)[O-]**

1: C1-S2-C5-O6 -107°; S2-C5-O6-C7 76°; C5-O6-C7-O8 4°; O6-C7-C9-C10 178°; C9-C10-N11-O12 179° | 0.00
2: C1-S2-C5-O6 65°; S2-C5-O6-C7 98°; C5-O6-C7-O8 8°; O6-C7-C9-C10 176°; C9-C10-N11-O12 -3° | 0.34
3: C1-S2-C5-O6 85°; S2-C5-O6-C7 -88°; C5-O6-C7-O8 1°; O6-C7-C9-C10 -180°; C9-C10-N11-O12 2° | 0.75
4: C1-S2-C5-O6 -104°; S2-C5-O6-C7 77°; C5-O6-C7-O8 4°; O6-C7-C9-C10 9°; C9-C10-N11-O12 -1° | 0.97
5: C1-S2-C5-O6 66°; S2-C5-O6-C7 97°; C5-O6-C7-O8 8°; O6-C7-C9-C10 0°; C9-C10-N11-O12 179° | 3.17

**CS(=O)(=O)COC(=O)/C=C\[N+](=O)[O-]**

1: C1-S2-C5-O6 -72°; S2-C5-O6-C7 98°; C5-O6-C7-O8 -2°; O6-C7-C9-C10 92°; C9-C10-N11-O12 0° | 0.00
2: C1-S2-C5-O6 107°; S2-C5-O6-C7 -77°; C5-O6-C7-O8 1°; O6-C7-C9-C10 89°; C9-C10-N11-O12 -179° | 0.22
3: C1-S2-C5-O6 63°; S2-C5-O6-C7 -162°; C5-O6-C7-O8 -7°; O6-C7-C9-C10 -80°; C9-C10-N11-O12 173° | 2.02